## Deprotonation enthalpies, calculated (isolated molecules, 298.15 K, from a machine-learned potential, ±2 kJ/mol)

### O=S(=O)(CCc1ccccc1)NCCO

ion formed: atom, deprotonation enthalpy (kJ/mol)
O=S(=O)(CCc1ccccc1)[N-]CCO: N, 1419.3
O=S(=O)(CCc1ccccc1)NCC[O-]: O, 1462.8
O=S(=O)([CH-]Cc1ccccc1)NCCO: C, 1502.9

### C#CN1CCC(C=O)CC1=O

C#CN1CC[C-](C=O)CC1=O: C, 1462.5
C#CN1CCC(C=O)[CH-]C1=O: C, 1482.5
[C-]#CN1CCC(C=O)CC1=O: C, 1550.7

### O=C(CCCl)C(O)CCl

O=C([CH-]CCl)C(O)CCl: C, 1413.3
O=C(CCCl)C([O-])CCl: O, 1463.9

### COC(=O)COC(=O)c1cccc(S(C)(=O)=O)c1

COC(=O)[CH-]OC(=O)c1cccc(S(C)(=O)=O)c1: C, 1491.4
[CH2-]S(=O)(=O)c1cccc(C(=O)OCC(=O)OC)c1: C, 1499.6

### CC(=O)C1CC(=O)N(CO)C1

[CH2-]C(=O)C1CC(=O)N(CO)C1: C, 1479.3
CC(=O)[C-]1CC(=O)N(CO)C1: C, 1479.5
CC(=O)C1CC(=O)N(C[O-])C1: O, 1499.1

### NCCC=Cc1cccc(Cc2ccccc2)c1

[NH-]CCC=Cc1cccc(Cc2ccccc2)c1: N, 1635.7

### CC(C)c1cc(CO)ccn1

CC(C)c1cc(C[O-])ccn1: O, 1521.2